Proton affinities (calculated, isolated molecules, 298.15 K, ±1.8 kJ/mol):

CC(=N)CC(=O)O:

ion formed          atom  proton affinity (kJ/mol)
CC(=[NH2+])CC(=O)O  N     942.2

CC(=N)CC(C)=O:

ion formed          atom  proton affinity (kJ/mol)
CC(=[NH2+])CC(C)=O  N     958.6